Calculated isomers (gas phase, 298.15 K):

**C4H10ClNOSi (±0.18 kcal/mol)**

isomer	enthalpy above the lowest of these (kcal/mol)
CO/C(CCl)=N\C[SiH3]	2.8
CO/C(CCl)=N/C[SiH3]	0.0

**C4H7NO2 (±0.17 kcal/mol)**

isomer	enthalpy above the lowest of these (kcal/mol)
CC(=O)/C=[N+](\C)[O-]	0.7
CC(=O)/C=[N+](/C)[O-]	0.0

**C5H8F3NO (±0.2 kcal/mol)**

isomer	enthalpy above the lowest of these (kcal/mol)
CN(C)/C=C\OC(F)(F)F	1.1
CN(C)/C=C/OC(F)(F)F	0.0

**C7H7F3O4 (±0.2 kcal/mol)**

isomer	enthalpy above the lowest of these (kcal/mol)
CC(=O)COC(=O)/C=C\OC(F)(F)F	3.1
CC(=O)COC(=O)/C=C/OC(F)(F)F	0.0

**C11H10ClFO (±0.2 kcal/mol)**

isomer	enthalpy above the lowest of these (kcal/mol)
C=CO[C@H](/C=C/Cl)c1ccc(F)cc1	0.5
C=CO[C@H](/C=C\Cl)c1ccc(F)cc1	0.0

**C10H15N3O2S (±0.3 kcal/mol)**

isomer	enthalpy above the lowest of these (kcal/mol)
CC#C[C@H]1CCN(C(=O)N/C=N/O)[C@H]1SC	4.4
CC#C[C@H]1CCN(C(=O)N/C=N/O)[C@@H]1SC	4.2
CC#C[C@H]1CCN(C(=O)N/C=N\O)[C@H]1SC	0.6
CC#C[C@H]1CCN(C(=O)N/C=N\O)[C@@H]1SC	0.0

**C7H10O2 (±0.4 kcal/mol)**

isomer	enthalpy above the lowest of these (kcal/mol)
C#CCC(=O)CCCO	39.1
C=C(C)[C@H]1O[C@@H]1C(C)=O	30.9
C=C(C(=O)OC)C1CC1	22.3
C=C(C)/C=C/CC(=O)O	0.0

**C12H14O3 (±0.2 kcal/mol)**

isomer	enthalpy above the lowest of these (kcal/mol)
COc1ccc([C@H](O)/C=C\C(C)=O)cc1	0.7
COc1ccc([C@H](O)/C=C/C(C)=O)cc1	0.0